## Enthalpies of isomers (computed, gas phase, 298.15 K, machine-learned potential, ±1.2 kJ/mol)

### C18H25N5O

{"isomer": "c1cc(Oc2c[nH]c(CN[C@@H]3CNC[C@@H]4CCCC[C@@H]43)n2)ccn1", "delta_h_relative_to_the_lowest_isomer_listed_kj_per_mol": 38}
{"isomer": "c1cc(Oc2c[nH]c(CN[C@@H]3CNC[C@H]4CCCC[C@@H]43)n2)ccn1", "delta_h_relative_to_the_lowest_isomer_listed_kj_per_mol": 20}
{"isomer": "c1cc(Oc2c[nH]c(CN[C@@H]3CNC[C@@H]4CCCC[C@H]43)n2)ccn1", "delta_h_relative_to_the_lowest_isomer_listed_kj_per_mol": 3}
{"isomer": "c1cc(Oc2c[nH]c(CN[C@@H]3CNC[C@H]4CCCC[C@H]43)n2)ccn1", "delta_h_relative_to_the_lowest_isomer_listed_kj_per_mol": 0}

### C15H18

{"isomer": "C=C(C)[C@@H]1CCC=C[C@@H]1c1ccccc1", "delta_h_relative_to_the_lowest_isomer_listed_kj_per_mol": 4}
{"isomer": "C=C(C)[C@@H]1CCC=C[C@H]1c1ccccc1", "delta_h_relative_to_the_lowest_isomer_listed_kj_per_mol": 0}